## Computed enthalpies of isomers (isolated molecules, 298.15 K)

### C13H16N4O (±0.3 kcal/mol)

{"isomer": "COc1c[nH]c(/C=C\\c2nc3c([nH]2)CCNC3)c1", "relative_enthalpy_kcal_per_mol": 0.0}
{"isomer": "COc1c[nH]c(/C=C/c2nc3c([nH]2)CCNC3)c1", "relative_enthalpy_kcal_per_mol": 5.7}

### C10H17BrOS (±0.2 kcal/mol)

{"isomer": "OCC[C@@H]1CCC[C@@]2(Br)CSC[C@H]12", "relative_enthalpy_kcal_per_mol": 4.1}
{"isomer": "OCC[C@@H]1CCC[C@]2(Br)CSC[C@@H]12", "relative_enthalpy_kcal_per_mol": 0.3}
{"isomer": "OCC[C@@H]1CCC[C@]2(Br)CSC[C@H]12", "relative_enthalpy_kcal_per_mol": 0.0}
{"isomer": "OCC[C@@H]1CCC[C@@]2(Br)CSC[C@@H]12", "relative_enthalpy_kcal_per_mol": 1.0}

### C14H21N8PS (±0.3 kcal/mol)

{"isomer": "CS[C@@H]1Cc2ccnnc2[C@@H](P(C)C)C[C@H]1/N=C\\n1nnc(N)n1", "relative_enthalpy_kcal_per_mol": 2.0}
{"isomer": "CS[C@@H]1Cc2ccnnc2[C@@H](P(C)C)C[C@@H]1/N=C/n1nnc(N)n1", "relative_enthalpy_kcal_per_mol": 0.0}
{"isomer": "CS[C@@H]1Cc2ccnnc2[C@@H](P(C)C)C[C@@H]1/N=C\\n1nnc(N)n1", "relative_enthalpy_kcal_per_mol": 1.8}
{"isomer": "CS[C@@H]1Cc2ccnnc2[C@H](P(C)C)C[C@@H]1/N=C/n1nnc(N)n1", "relative_enthalpy_kcal_per_mol": 0.9}

### C10H12S (±0.2 kcal/mol)

{"isomer": "C=C[C@@H]1CC[C@@H]1c1cccs1", "relative_enthalpy_kcal_per_mol": 1.7}
{"isomer": "C=C[C@@H]1CC[C@H]1c1cccs1", "relative_enthalpy_kcal_per_mol": 0.0}

### C7H12O3 (±0.2 kcal/mol)

{"isomer": "CO/C=C/[C@@H](O)CC(C)=O", "relative_enthalpy_kcal_per_mol": 0.0}
{"isomer": "CO/C=C\\[C@@H](O)CC(C)=O", "relative_enthalpy_kcal_per_mol": 0.6}

### C8H15N3 (±0.5 kcal/mol)

{"isomer": "C[C@@H](c1cn[nH]n1)C(C)(C)C", "relative_enthalpy_kcal_per_mol": 1.3}
{"isomer": "CC(C)(CNN)n1cccc1", "relative_enthalpy_kcal_per_mol": 18.1}
{"isomer": "CC(C)(CCN)n1cccn1", "relative_enthalpy_kcal_per_mol": 0.0}
{"isomer": "N#C[C@@H]1C[C@H](N)CCCCN1", "relative_enthalpy_kcal_per_mol": 3.7}